**Vibrations of O=C(Nc1cccnn1)c1ccccc1Cl, C11H8ClN3O (computed, isolated molecules, harmonic)**

Harmonic vibrations (cm^-1): 24, 38, 59, 86, 137, 177, 203, 255, 261, 314, 358, 386, 422, 442, 482, 523, 537, 612, 637, 642, 668, 708, 745, 761, 764, 795, 830, 855, 891, 914, 956, 979, 1008, 1018, 1035, 1057, 1064, 1075, 1116, 1147, 1154, 1178, 1185, 1208, 1264, 1306, 1312, 1318, 1409, 1471, 1478, 1507, 1562, 1612, 1616, 1625, 1643, 1734, 3194, 3198, 3205, 3213, 3214, 3219, 3258, 3594
Zero-point energy: 458 kJ/mol
Entropy at 298.15 K (vibrations below 60 cm^-1 counted as 60): 479.4 J/(mol K)
Rotational constants (GHz): 1.148, 0.261, 0.223